**Snake of single atoms of H, Na and O, Na3H3O6, calculated**

Start (Å):
O -0.03 0.02 0.01
H 0.88 1.48 0.04
H 2.04 2.16 0.07
H 3.22 1.09 -0.09
O 4.12 -0.25 -0.02
O 5.06 -1.48 -0.21
Na 6.32 -2.07 0.09
O 7.40 -0.87 -0.14
Na 8.18 0.60 0.01
O 9.22 1.76 -0.01
O 10.57 1.95 0.09
Na 11.59 0.80 -0.04

Relaxed: Na3HO6 and H2 (hydrogen)
Energy released: 520 kcal/mol, ±2%

Heated to 2200 K, 1.5 ps at each temperature: Na3HO4, H2 and O2